**Reaction thermochemistry, computed (gas phase, 298.15 K, ±0.03 eV)**

reaction	type	ΔH (eV)
O=NOc1ncccc1C1CC1 + ClCl ⇌ O=NOc1ncc(Cl)cc1C1CC1 + Cl	chlorination of the aromatic ring	-1.220
O=NOc1ncccc1C1CC1 + ClCl ⇌ O=NOc1ncccc1C1(Cl)CC1 + Cl	chlorination of a saturated carbon	-1.233
O=NOc1ncccc1C1CC1 + O[N+](=O)[O-] ⇌ O=NOc1nc([N+](=O)[O-])ccc1C1CC1 + O	nitration of the aromatic ring with nitric acid	-1.234
O=NOc1ncccc1C1CC1 + O[N+](=O)[O-] ⇌ O=NOc1ncc([N+](=O)[O-])cc1C1CC1 + O	nitration of the aromatic ring with nitric acid	-1.254
O=P(O)(O)Oc1ccccn1 + O[N+](=O)[O-] ⇌ O=[N+]([O-])c1ccnc(OP(=O)(O)O)c1 + O	nitration of the aromatic ring with nitric acid	-1.108
O=P(O)(O)Oc1ccccn1 + ClCl ⇌ O=P(O)(O)Oc1cc(Cl)ccn1 + Cl	chlorination of the aromatic ring	-1.225
O=P(O)(O)Oc1ccccn1 + O[N+](=O)[O-] ⇌ O=[N+]([O-])c1cccnc1OP(=O)(O)O + O	nitration of the aromatic ring with nitric acid	-0.898
O=P(O)(O)Oc1ccccn1 + ClCl ⇌ O=P(O)(O)Oc1cccc(Cl)n1 + Cl	chlorination of the aromatic ring	-1.267